## Reaction enthalpies from bond strengths, computed (gas phase, 298.15 K, bond dissociation enthalpies in kJ/mol, from a machine-learned potential, ±2 kJ/mol)

C=CCS(=O)(=O)NCCC + C (methane) -> C=CCS(=O)(=O)NCC(C)C + [H][H] (hydrogen)
Broken: C-H in C=CCS(=O)(=O)NCCC 417.1, C-H in C (methane) 438.0
Formed: C-C in C=CCS(=O)(=O)NCC(C)C 375.1, H-H in [H][H] (hydrogen) 435.4
ΔH = 855.1 - 810.5 = 44.6 kJ/mol

C=COC(C=Cc1ccc(C#N)cc1)S(C)=O + [H][H] (hydrogen) -> CS(=O)CC=Cc1ccc(C#N)cc1 + C=CO (vinyl alcohol)
Broken: C-O in C=COC(C=Cc1ccc(C#N)cc1)S(C)=O 187.8, H-H in [H][H] (hydrogen) 435.4
Formed: C-H in CS(=O)CC=Cc1ccc(C#N)cc1 338.9, O-H in C=CO (vinyl alcohol) 357.9
ΔH = 623.2 - 696.8 = -73.6 kJ/mol

CC(C)(C)C1CCSN1 + CCl (chloromethane) -> C (methane) + CC(C)(CCl)C1CCSN1
Broken: H-C in CC(C)(C)C1CCSN1 423.0, C-Cl in CCl (chloromethane) 349.7
Formed: H-C in C (methane) 438.0, C-Cl in CC(C)(CCl)C1CCSN1 356.4
ΔH = 772.7 - 794.4 = -21.7 kJ/mol

O=CC1NC(=O)C1Oc1ccccc1 + ClCl (chlorine) -> Cl (hydrogen chloride) + O=CC1NC(=O)C1Oc1ccc(Cl)cc1
Broken: H-C in O=CC1NC(=O)C1Oc1ccccc1 475.4, Cl-Cl in ClCl (chlorine) 242.0
Formed: H-Cl in Cl (hydrogen chloride) 431.1, C-Cl in O=CC1NC(=O)C1Oc1ccc(Cl)cc1 406.4
ΔH = 717.4 - 837.5 = -120.1 kJ/mol